## Computed acidities of COC1CCCC1N (gas phase, 298.15 K, ±0.5 kcal/mol)

ion formed: atom; deprotonation enthalpy (kcal/mol)
COC1CCCC1[NH-]: N; 391.0